Isomers, computed (isolated molecules, 298.15 K, from a machine-learned potential, ±0.2 kcal/mol)

**C6H5BrN4O3**

isomer: enthalpy above the lowest of these (kcal/mol)
O=C(C/C=N/O)C(=O)c1n[nH]nc1Br: 0.3
O=C(C/C=N\O)C(=O)c1n[nH]nc1Br: 0.0

**C6H11ClOS**

CS[C@H]1CCC[C@@H](Cl)O1: 2.9
CS[C@H]1CCC[C@H](Cl)O1: 0.0

**C5H3BrO2**

O=Cc1cocc1Br: 4.5
O=Cc1ccc(Br)o1: 2.7
O=c1ccoc(Br)c1: 0.0

**C5H9NO4**

O=[N+]([O-])[C@H]1C[C@@H](CO)CO1: 0.5
O=[N+]([O-])[C@H]1C[C@H](CO)CO1: 0.0